Computed reaction enthalpies from bond strengths (isolated molecules, 298.15 K, bond dissociation enthalpies in kcal/mol, from a machine-learned potential, ±0.6 kcal/mol)

CN(C)c1cc(C2CC2)cc(C(=O)O)n1 + ClCl (chlorine) → Cl (hydrogen chloride) + CN(C)c1cc(C2CC2)c(Cl)c(C(=O)O)n1; broken H-C in CN(C)c1cc(C2CC2)cc(C(=O)O)n1 116.3, Cl-Cl in ClCl (chlorine) 57.8; formed H-Cl in Cl (hydrogen chloride) 103.0, C-Cl in CN(C)c1cc(C2CC2)c(Cl)c(C(=O)O)n1 92.8; ΔH 174.1 - 195.8 = -21.7 kcal/mol

CN(C)c1cc(N)nc(S)c1 + CCl (chloromethane) → C (methane) + CN(C)c1cc(S)nc(N)c1Cl; broken H-C in CN(C)c1cc(N)nc(S)c1 113.0, C-Cl in CCl (chloromethane) 83.6; formed H-C in C (methane) 104.7, C-Cl in CN(C)c1cc(S)nc(N)c1Cl 94.0; ΔH 196.6 - 198.7 = -2.1 kcal/mol